Interaction energies, computed (gas phase, molecules kept rigid in the shapes that they have in contact, zero with the same shapes far apart, machine-learned potential, ±0.4 kJ/mol)

C[S@@](=O)C=S and CN, S···N:

distance (Å): energy (kJ/mol)
3.08: -14
3.28: -26
3.48: -28
3.68: -27
3.88: -24
4.18: -18
4.48: -14
4.98: -9
5.48: -5
6.48: -2
7.48: -1
9.48: 0

C1=CCC1 and CBr, C···Br:

3.61: -4
3.81: -10
4.01: -11
4.21: -10
4.41: -9
4.71: -7
5.01: -5
5.51: -3
6.01: -2
7.01: -1
8.01: 0
10.01: 0

CC(=O)SCO and C, S···C:

3.64: -3
3.84: -6
4.04: -7
4.24: -7
4.44: -6
4.74: -4
5.04: -3
5.54: -2
6.04: -1
7.04: 0
8.04: 0
10.04: 0

O and COC=O, H···O:

1.58: -5
1.78: -21
1.98: -24
2.18: -22
2.38: -19
2.68: -14
2.98: -10
3.48: -6
3.98: -4
4.98: -2
5.98: -1
7.98: 0

CSCC(=O)O and CNC(C)=O, C···O:

2.56: -11
2.76: -23
2.96: -26
3.16: -24
3.36: -21
3.66: -17
3.96: -12
4.46: -8
4.96: -5
5.96: -2
6.96: -1
8.96: 0

Fc1ccco1 and Oc1ccccc1, C···H:

2.03: -7
2.23: -16
2.43: -18
2.63: -17
2.83: -15
3.13: -11
3.43: -8
3.93: -5
4.43: -3
5.43: -1
6.43: -1
8.43: 0